Enthalpies of homolysis of NCc1ccc2ccc(S)cc2n1 (computed, isolated molecules, 298.15 K, machine-learned potential, ±2 kJ/mol)

bond	radicals formed	enthalpy of homolysis (kJ/mol)
C-H	NCc1ccc2ccc(S)[c]c2n1 + hydrogen atom, [H]	481
C-H	NCc1ccc2c[c]c(S)cc2n1 + hydrogen atom, [H]	474
C-H	NCc1[c]cc2ccc(S)cc2n1 + hydrogen atom, [H]	473
C-H	NCc1ccc2[c]cc(S)cc2n1 + hydrogen atom, [H]	472
C-H	NCc1c[c]c2ccc(S)cc2n1 + hydrogen atom, [H]	470
N-H	[NH]Cc1ccc2ccc(S)cc2n1 + hydrogen atom, [H]	418
C-C	[CH2]N + Sc1ccc2cc[c]nc2c1	383
C-S	NCc1ccc2cc[c]cc2n1 + sulfanyl radical, [SH]	368
S-H	NCc1ccc2ccc([S])cc2n1 + hydrogen atom, [H]	338
C-H	N[CH]c1ccc2ccc(S)cc2n1 + hydrogen atom, [H]	314
C-N	amino radical, [NH2] + [CH2]c1ccc2ccc(S)cc2n1	313